Geometry (computed, isolated molecules, Å, at the energy minimum)

CC(C)[C@@H]1CC[C@H](S(C)(=O)=O)C1=O, C9H16O3S:

Rotational constants (GHz): 1.347, 0.490, 0.460

29
CC(C)[C@@H]1CC[C@H](S(C)(=O)=O)C1=O C9H16O3S
H 1.8530 2.5712 2.7361
H 1.8541 -0.7278 0.9223
H 1.2160 -2.0530 -2.3303
H 2.6063 0.1865 2.2311
O -2.1123 -2.7686 -1.5106
O -0.2541 -2.3603 0.0810
S -0.8502 -2.1587 -1.2103
H 0.1717 2.0573 2.8156
C 0.2625 0.3364 -1.0692
H -1.8256 1.3324 1.3512
H 2.0342 1.7193 0.4173
H -0.1397 -2.4869 -3.4247
C 1.6798 0.0366 1.6774
C -1.0340 -0.3918 -1.4488
H -2.5793 1.0034 -0.9394
C -2.0839 0.1520 -0.4720
C 0.9584 2.3959 2.1396
C 0.0063 1.1941 0.1560
C 0.3089 -2.6386 -2.4470
H -0.2396 2.1815 -0.2618
H -2.8466 -0.5867 -0.2350
C 1.2284 1.3552 1.0593
O 1.3021 0.2416 -1.6743
H 0.4941 -3.6960 -2.2720
H -1.0426 -0.2514 1.3749
C -1.2769 0.6099 0.7513
H 0.9370 -0.3493 2.3758
H 0.6471 3.3481 1.7083
H -1.2748 -0.2523 -2.5017

C=CC(=C)[N+](=O)[O-], C4H5NO2:

Rotational constants (GHz): 5.183, 2.148, 1.550

12
C=CC(=C)[N+](=O)[O-] C4H5NO2
H -1.6987 -1.5181 0.1993
H -2.6789 -0.3401 1.2327
C -1.7807 -0.5491 0.6722
C 0.5121 -0.5551 -1.3414
O 2.6815 0.6020 -0.2830
N 1.6330 0.7785 0.3147
C -0.8055 0.3574 0.5844
H -0.8769 1.2978 1.1091
C 0.4043 0.1359 -0.2083
H -0.3690 -0.9970 -1.7794
H 1.4676 -0.6670 -1.8266
O 1.5112 1.4547 1.3263